Calculated electron affinities of radicals (isolated molecules, 298.15 K, from a machine-learned potential, ±2 kJ/mol):

| radical | anion | electron affinity (kJ/mol) |
| --- | --- | --- |
| [NH]CN=CCc1ccccc1 | [NH-]CN=CCc1ccccc1 | 115.2 |